## Enthalpies of homolysis, calculated (isolated molecules, 298.15 K, machine-learned potential, ±0.6 kcal/mol)

### CC(=O)Nc1ccc2cccc(C(C)(C)C)c2c1

bond: radicals formed; enthalpy of homolysis (kcal/mol)
- C-H: CC(=O)Nc1ccc2[c]ccc(C(C)(C)C)c2c1 + [H]; 113.1
- C-H: CC(=O)Nc1c[c]c2cccc(C(C)(C)C)c2c1 + [H]; 113.0
- C-H: CC(=O)Nc1[c]cc2cccc(C(C)(C)C)c2c1 + [H]; 112.9
- C-H: CC(=O)Nc1ccc2c[c]cc(C(C)(C)C)c2c1 + [H]; 112.5
- C-N: CC([NH])=O + CC(C)(C)c1cccc2cc[c]cc12; 110.7
- C-H: CC(=O)Nc1ccc2cc[c]c(C(C)(C)C)c2c1 + [H]; 109.8
- C-H: CC(=O)Nc1[c]c2c(C(C)(C)C)cccc2cc1 + [H]; 108.2
- C-H: [CH2]C(C)(C)c1cccc2ccc(NC(C)=O)cc12 + [H]; 99.8
- C-H: [CH2]C(=O)Nc1ccc2cccc(C(C)(C)C)c2c1 + [H]; 97.6
- N-H: CC(=O)[N]c1ccc2cccc(C(C)(C)C)c2c1 + [H]; 94.9
- C-C: CC(=O)Nc1ccc2ccc[c]c2c1 + C[C](C)C; 94.5
- C-C: [CH3] + CC(C)(C)c1cccc2ccc(N[C]=O)cc12; 87.9
- C-N: C[C]=O + CC(C)(C)c1cccc2ccc([NH])cc12; 82.0
- C-C: C[C](C)c1cccc2ccc(NC(C)=O)cc12 + [CH3]; 74.1

### CC(=O)Nc1ccc2cccc(C(C)=O)c2c1

- C-H: CC(=O)Nc1[c]cc2cccc(C(C)=O)c2c1 + [H]; 113.3
- C-H: CC(=O)Nc1ccc2c[c]cc(C(C)=O)c2c1 + [H]; 113.3
- C-H: CC(=O)Nc1ccc2[c]ccc(C(C)=O)c2c1 + [H]; 113.0
- C-H: CC(=O)Nc1c[c]c2cccc(C(C)=O)c2c1 + [H]; 113.0
- C-H: CC(=O)Nc1[c]c2c(C(C)=O)cccc2cc1 + [H]; 111.4
- C-N: CC([NH])=O + CC(=O)c1cccc2cc[c]cc12; 110.7
- C-H: CC(=O)Nc1ccc2cc[c]c(C(C)=O)c2c1 + [H]; 110.6
- C-H: [CH2]C(=O)Nc1ccc2cccc(C(C)=O)c2c1 + [H]; 97.8
- C-C: CC(=O)Nc1ccc2ccc[c]c2c1 + C[C]=O; 96.3
- N-H: CC(=O)[N]c1ccc2cccc(C(C)=O)c2c1 + [H]; 96.3
- C-H: [CH2]C(=O)c1cccc2ccc(NC(C)=O)cc12 + [H]; 96.0
- C-C: [CH3] + CC(=O)c1cccc2ccc(N[C]=O)cc12; 88.0
- C-N: C[C]=O + CC(=O)c1cccc2ccc([NH])cc12; 82.4
- C-C: CC(=O)Nc1ccc2cccc([C]=O)c2c1 + [CH3]; 82.4

### CC(=O)Nc1ccc2cccc(C(F)(F)F)c2c1

- C-F: CC(=O)Nc1ccc2cccc([C](F)F)c2c1 + [F]; 118.5
- C-H: CC(=O)Nc1ccc2cc[c]c(C(F)(F)F)c2c1 + [H]; 113.8
- C-H: CC(=O)Nc1ccc2c[c]cc(C(F)(F)F)c2c1 + [H]; 113.7
- C-H: CC(=O)Nc1[c]c2c(C(F)(F)F)cccc2cc1 + [H]; 113.5
- C-H: CC(=O)Nc1[c]cc2cccc(C(F)(F)F)c2c1 + [H]; 113.4
- C-H: CC(=O)Nc1ccc2[c]ccc(C(F)(F)F)c2c1 + [H]; 113.3
- C-H: CC(=O)Nc1c[c]c2cccc(C(F)(F)F)c2c1 + [H]; 113.3
- C-N: CC([NH])=O + FC(F)(F)c1cccc2cc[c]cc12; 110.4
- C-C: CC(=O)Nc1ccc2ccc[c]c2c1 + F[C](F)F; 110.2
- C-H: [CH2]C(=O)Nc1ccc2cccc(C(F)(F)F)c2c1 + [H]; 98.0
- N-H: CC(=O)[N]c1ccc2cccc(C(F)(F)F)c2c1 + [H]; 96.1
- C-C: [CH3] + O=[C]Nc1ccc2cccc(C(F)(F)F)c2c1; 88.3
- C-N: C[C]=O + [NH]c1ccc2cccc(C(F)(F)F)c2c1; 82.4

### CC(=O)Nc1ccc2cccc(C(N)=O)c2c1

- C-H: CC(=O)Nc1[c]cc2cccc(C(N)=O)c2c1 + [H]; 113.3
- C-H: CC(=O)Nc1ccc2c[c]cc(C(N)=O)c2c1 + [H]; 113.2
- C-H: CC(=O)Nc1ccc2[c]ccc(C(N)=O)c2c1 + [H]; 113.1
- C-H: CC(=O)Nc1c[c]c2cccc(C(N)=O)c2c1 + [H]; 113.1
- C-H: CC(=O)Nc1ccc2cc[c]c(C(N)=O)c2c1 + [H]; 110.9
- C-N: CC([NH])=O + NC(=O)c1cccc2cc[c]cc12; 110.6
- N-H: CC(=O)Nc1ccc2cccc(C([NH])=O)c2c1 + [H]; 110.4
- C-H: CC(=O)Nc1[c]c2c(C(N)=O)cccc2cc1 + [H]; 108.1
- C-C: CC(=O)Nc1ccc2ccc[c]c2c1 + N[C]=O; 100.1
- C-H: [CH2]C(=O)Nc1ccc2cccc(C(N)=O)c2c1 + [H]; 97.9
- C-N: CC(=O)Nc1ccc2cccc([C]=O)c2c1 + [NH2]; 96.5
- N-H: CC(=O)[N]c1ccc2cccc(C(N)=O)c2c1 + [H]; 95.5
- C-C: [CH3] + NC(=O)c1cccc2ccc(N[C]=O)cc12; 88.0
- C-N: C[C]=O + [NH]c1ccc2cccc(C(N)=O)c2c1; 82.3

### CC(=O)Nc1ccc2cccc(C)c2c1

- C-H: CC(=O)Nc1ccc2[c]ccc(C)c2c1 + [H]; 113.2
- C-H: CC(=O)Nc1c[c]c2cccc(C)c2c1 + [H]; 113.1
- C-H: CC(=O)Nc1[c]cc2cccc(C)c2c1 + [H]; 112.9
- C-H: CC(=O)Nc1[c]c2c(C)cccc2cc1 + [H]; 112.8
- C-H: CC(=O)Nc1ccc2c[c]cc(C)c2c1 + [H]; 112.7
- C-H: CC(=O)Nc1ccc2cc[c]c(C)c2c1 + [H]; 112.6
- C-N: CC([NH])=O + Cc1cccc2cc[c]cc12; 110.3
- C-C: CC(=O)Nc1ccc2ccc[c]c2c1 + [CH3]; 104.3
- C-H: [CH2]C(=O)Nc1ccc2cccc(C)c2c1 + [H]; 97.7
- N-H: CC(=O)[N]c1ccc2cccc(C)c2c1 + [H]; 94.6
- C-H: [CH2]c1cccc2ccc(NC(C)=O)cc12 + [H]; 88.8
- C-C: [CH3] + Cc1cccc2ccc(N[C]=O)cc12; 87.8
- C-N: C[C]=O + Cc1cccc2ccc([NH])cc12; 81.7

### CC(=O)Nc1ccc2cccc(C3CC3)c2c1

- C-H: CC(=O)Nc1[c]c2c(C3CC3)cccc2cc1 + [H]; 113.2
- C-H: CC(=O)Nc1ccc2[c]ccc(C3CC3)c2c1 + [H]; 113.1
- C-C: CC(=O)Nc1ccc2ccc[c]c2c1 + [CH]1CC1; 113.1
- C-H: CC(=O)Nc1c[c]c2cccc(C3CC3)c2c1 + [H]; 113.1
- C-H: CC(=O)Nc1[c]cc2cccc(C3CC3)c2c1 + [H]; 112.8
- C-H: CC(=O)Nc1ccc2c[c]cc(C3CC3)c2c1 + [H]; 112.7
- C-H: CC(=O)Nc1ccc2cc[c]c(C3CC3)c2c1 + [H]; 112.5
- C-N: CC([NH])=O + [c]1ccc2cccc(C3CC3)c2c1; 110.3
- C-H: CC(=O)Nc1ccc2cccc(C3[CH]C3)c2c1 + [H]; 108.6
- C-H: [CH2]C(=O)Nc1ccc2cccc(C3CC3)c2c1 + [H]; 98.6
- C-H: CC(=O)Nc1ccc2cccc([C]3CC3)c2c1 + [H]; 95.0
- N-H: CC(=O)[N]c1ccc2cccc(C3CC3)c2c1 + [H]; 94.5
- C-C: [CH3] + O=[C]Nc1ccc2cccc(C3CC3)c2c1; 87.7
- C-N: C[C]=O + [NH]c1ccc2cccc(C3CC3)c2c1; 81.8

### CC(=O)Nc1ccc2cccc(C=O)c2c1

- C-H: CC(=O)Nc1ccc2c[c]cc(C=O)c2c1 + [H]; 113.5
- C-H: CC(=O)Nc1[c]cc2cccc(C=O)c2c1 + [H]; 113.3
- C-H: CC(=O)Nc1ccc2cc[c]c(C=O)c2c1 + [H]; 113.2
- C-H: CC(=O)Nc1c[c]c2cccc(C=O)c2c1 + [H]; 113.1
- C-H: CC(=O)Nc1ccc2[c]ccc(C=O)c2c1 + [H]; 113.1
- C-H: CC(=O)Nc1[c]c2c(C=O)cccc2cc1 + [H]; 112.9
- C-N: CC([NH])=O + O=Cc1cccc2cc[c]cc12; 110.9
- C-C: CC(=O)Nc1ccc2ccc[c]c2c1 + [CH]=O; 99.7
- C-H: [CH2]C(=O)Nc1ccc2cccc(C=O)c2c1 + [H]; 97.9
- N-H: CC(=O)[N]c1ccc2cccc(C=O)c2c1 + [H]; 96.8
- C-H: CC(=O)Nc1ccc2cccc([C]=O)c2c1 + [H]; 90.5
- C-C: [CH3] + O=[C]Nc1ccc2cccc(C=O)c2c1; 88.2
- C-N: C[C]=O + [NH]c1ccc2cccc(C=O)c2c1; 82.7

### CC(=O)Nc1ccc2cccc(CN)c2c1

- C-H: CC(=O)Nc1ccc2[c]ccc(CN)c2c1 + [H]; 113.1
- C-H: CC(=O)Nc1c[c]c2cccc(CN)c2c1 + [H]; 113.1
- C-H: CC(=O)Nc1[c]cc2cccc(CN)c2c1 + [H]; 112.9
- C-H: CC(=O)Nc1ccc2c[c]cc(CN)c2c1 + [H]; 112.7
- C-H: CC(=O)Nc1ccc2cc[c]c(CN)c2c1 + [H]; 112.5
- C-H: CC(=O)Nc1[c]c2c(CN)cccc2cc1 + [H]; 110.8
- C-N: CC([NH])=O + NCc1cccc2cc[c]cc12; 110.5
- N-H: CC(=O)Nc1ccc2cccc(C[NH])c2c1 + [H]; 99.7
- C-H: [CH2]C(=O)Nc1ccc2cccc(CN)c2c1 + [H]; 97.7
- C-C: CC(=O)Nc1ccc2ccc[c]c2c1 + [CH2]N; 96.0
- N-H: CC(=O)[N]c1ccc2cccc(CN)c2c1 + [H]; 94.7
- C-C: [CH3] + NCc1cccc2ccc(N[C]=O)cc12; 88.1
- C-N: C[C]=O + [NH]c1ccc2cccc(CN)c2c1; 81.9
- C-H: CC(=O)Nc1ccc2cccc([CH]N)c2c1 + [H]; 79.3
- C-N: [CH2]c1cccc2ccc(NC(C)=O)cc12 + [NH2]; 72.0